## Bonds broken and formed (computed, gas phase, 298.15 K, bond dissociation enthalpies in kJ/mol, ±1.9 kJ/mol)

BrC1CNCCO1 + F (hydrogen fluoride) -> FC1CNCCO1 + Br (hydrogen bromide); broken C-Br in BrC1CNCCO1 302.0, F-H in F (hydrogen fluoride) 570.3; formed C-F in FC1CNCCO1 488.3, Br-H in Br (hydrogen bromide) 364.7; ΔH 872.3 - 853.0 = 19.3 kJ/mol